Enthalpies of isomers (computed, isolated molecules, 298.15 K)

**C11H13NO2 (±0.6 kcal/mol)**

| isomer | ΔH relative to the lowest isomer listed (kcal/mol) |
| --- | --- |
| C=CC/C(=N\O)c1ccc(OC)cc1 | 52.1 |
| CC(=O)C[C@H]1O[C@H]1c1ccc(N)cc1 | 15.5 |
| CC(=O)N[C@H]1O[C@H]1c1ccc(C)cc1 | 4.3 |
| COC(=O)[C@H]1N[C@@H]1Cc1ccccc1 | 11.9 |
| Cc1ccc([C@H]2N[C@H]2CC(=O)O)cc1 | 0.0 |
| CC(=O)N[C@H]1O[C@H]1Cc1ccccc1 | 7.6 |
| C=C[C@H](OC(C)=N)Oc1ccccc1 | 18.8 |
| C=C[C@H](OC(=O)CN)c1ccccc1 | 4.9 |

**C12H15NO4 (±0.7 kcal/mol)**

| isomer | ΔH relative to the lowest isomer listed (kcal/mol) |
| --- | --- |
| COc1ccc(CN(C)C(=O)CC(=O)O)cc1 | 4.1 |
| COc1ccc(CC(=O)NCOC(C)=O)cc1 | 1.5 |
| CC[C@H](C)OC(=O)Cc1ccc([N+](=O)[O-])cc1 | 60.0 |
| CC(=O)OCc1cccc(C(=O)OCCN)c1 | 0.0 |
| C[C@H](C[N+](=O)[O-])OC(=O)CCc1ccccc1 | 61.8 |
| O=CC[C@H](CCO)Cc1ccc([N+](=O)[O-])cc1 | 80.3 |
| CC(=O)Oc1cccc([N+](=O)[O-])c1C(C)(C)C | 73.6 |
| COc1ccc(CC(=O)N(C)CC(=O)O)cc1 | 5.6 |

**C18H33N2O3P (±0.3 kcal/mol)**

| isomer | ΔH relative to the lowest isomer listed (kcal/mol) |
| --- | --- |
| CC[C@H]1[C@H](P(C)C)[C@@H](C(=O)N[C@H]2CCCO2)[C@@](CC)(CN)[C@H]1C=O | 3.1 |
| CC[C@H]1[C@H](P(C)C)[C@H](C(=O)N[C@H]2CCCO2)[C@](CC)(CN)[C@@H]1C=O | 0.0 |
| CC[C@H]1[C@H](P(C)C)[C@H](C(=O)N[C@H]2CCCO2)[C@](CC)(CN)[C@H]1C=O | 4.1 |
| CC[C@H]1[C@H](P(C)C)[C@H](C(=O)N[C@H]2CCCO2)[C@@](CC)(CN)[C@H]1C=O | 2.4 |

**C11H13NO (±0.2 kcal/mol)**

| isomer | ΔH relative to the lowest isomer listed (kcal/mol) |
| --- | --- |
| C/C(=C\c1ccc(N)cc1)[C@H]1CO1 | 0.0 |
| C/C(=C/c1ccc(N)cc1)[C@H]1CO1 | 1.1 |

**C6H11NO3 (±0.2 kcal/mol)**

| isomer | ΔH relative to the lowest isomer listed (kcal/mol) |
| --- | --- |
| CO/C(CO)=N\C[C@H]1CO1 | 2.6 |
| CO/C(CO)=N/C[C@H]1CO1 | 0.0 |

**C14H23ClF2N2O3 (±0.3 kcal/mol)**

| isomer | ΔH relative to the lowest isomer listed (kcal/mol) |
| --- | --- |
| CN[C@]1(Cl)C[C@H](/C=C(/OC)[C@H]2CCNCOC2)[C@@H](C(F)F)O1 | 0.0 |
| CN[C@]1(Cl)C[C@@H](/C=C(\OC)[C@@H]2CCNCOC2)[C@H](C(F)F)O1 | 3.0 |
| CN[C@]1(Cl)C[C@H](/C=C(\OC)[C@@H]2CCNCOC2)[C@@H](C(F)F)O1 | 6.2 |
| CN[C@]1(Cl)C[C@@H](/C=C(\OC)[C@H]2CCNCOC2)[C@@H](C(F)F)O1 | 5.7 |